## Computed tautomeric equilibria (isolated molecules, 298.15 K, ±0.4 kcal/mol)

| tautomer A | tautomer B | ΔH (A to B) (kcal/mol) | ΔG (A to B) (kcal/mol) | B at equilibrium (%) |
| --- | --- | --- | --- | --- |
| Cc1cn[nH]n1 | Cc1cnn[nH]1 | 3.7 | 3.9 | <1 |
| Cc1cn[nH]n1 | Cc1c[nH]nn1 | 3.5 | 3.5 | <1 |
| Cc1cnc(C(C)C)o1 | CC1=CNC(=C(C)C)O1 | 24.1 | 23.5 | <1 |
| Cc1cnc(C(N)=O)o1 | C=c1cnc(=C(N)O)o1 | 35.2 | 36.0 | <1 |
| Cc1cnc(C(N)=O)o1 | Cc1cnc(C(=N)O)o1 | 12.9 | 13.4 | <1 |
| Cc1cnn(C=NO)n1 | Cc1cnn(CN=O)n1 | 14.3 | 13.7 | <1 |
| Cc1cnncn1 | C=C1C=NN=CN1 | 14.6 | 15.2 | <1 |
| Cc1cnncn1 | C=C1C=NNC=N1 | 9.4 | 9.6 | <1 |